Calculated positions (Å) and forces (eV/Å, ±0.009), one bond to hydrogen stretched or pressed. Atoms in the order of the SMILES, hydrogens last

molecule,bond,relaxed length (Å),length (Å),"force on H, away from its neighbour (eV/Å)",energy above the relaxed shape (eV)
C1=C([C@H]2CO2)[C@@H]1[C@H]1CO1,C6–H14,1.089,1.416,-4.304,0.966
COC/N=C/CCO,C5–H14,1.092,1.311,-3.854,0.521

C1=C([C@H]2CO2)[C@@H]1[C@H]1CO1

atom,x (Å),y (Å),z (Å),Fx (eV/Å),Fy (eV/Å),Fz (eV/Å)
C1,1.090,-1.651,0.320,-0.112,0.078,0.355
C2,0.336,-1.041,-0.538,-0.295,0.217,0.133
C3,-0.202,-0.861,-1.878,0.013,-0.002,-0.036
C4,-1.554,-0.315,-2.047,-0.011,0.000,0.042
O5,-0.411,0.502,-2.275,0.002,-0.017,0.007
C6,0.253,-0.522,0.868,-2.746,-1.273,1.596
C7,0.884,0.780,1.215,-0.341,0.002,0.382
C8,0.138,1.828,1.904,0.002,0.044,0.014
O9,1.086,1.026,2.613,0.032,0.025,-0.067
H10,1.792,-2.426,0.562,-0.005,-0.011,0.000
H11,0.204,-1.494,-2.656,0.000,0.006,0.013
H12,-2.117,-0.580,-2.931,0.005,-0.003,-0.009
H13,-2.125,-0.064,-1.162,0.013,-0.001,-0.007
H14,-0.877,-0.834,1.662,3.441,1.050,-2.366
H15,1.721,1.071,0.588,-0.016,-0.067,-0.036
H16,-0.896,1.646,2.169,0.002,-0.027,-0.019
H17,0.419,2.866,1.774,0.013,-0.021,-0.003

COC/N=C/CCO

atom,x (Å),y (Å),z (Å),Fx (eV/Å),Fy (eV/Å),Fz (eV/Å)
C1,2.578,-0.988,-0.839,0.015,0.007,-0.016
O2,1.914,-1.455,0.320,-0.055,-0.104,-0.040
C3,0.567,-1.763,0.083,0.115,-0.078,-0.017
N4,-0.373,-0.658,0.139,0.400,0.444,0.199
C5,0.034,0.474,0.548,3.064,0.212,0.774
C6,-0.890,1.647,0.657,0.178,0.118,0.074
C7,-2.345,1.309,0.387,-0.024,-0.059,0.015
O8,-2.551,0.837,-0.928,-0.006,-0.018,0.000
H9,3.606,-0.780,-0.556,-0.012,0.000,0.003
H10,2.123,-0.075,-1.230,-0.005,-0.001,0.005
H11,2.568,-1.749,-1.623,0.000,-0.006,0.004
H12,0.453,-2.233,-0.898,-0.001,0.005,0.004
H13,0.266,-2.477,0.847,0.001,-0.010,0.019
H14,1.287,0.657,0.889,-3.693,-0.511,-0.979
H15,-0.784,2.076,1.658,0.001,-0.013,-0.023
H16,-0.552,2.417,-0.043,0.006,-0.018,0.007
H17,-2.957,2.203,0.498,0.021,0.000,-0.002
H18,-2.688,0.572,1.121,0.004,0.016,-0.013
H19,-2.051,0.013,-0.974,-0.011,0.017,-0.012